## Conformers (computed, gas phase, atoms numbered as in the SMILES, hydrogens last, ±0.4 kJ/mol)

### CCN(C)C(=O)CC(C)(C)C

conformer: shape | relative energy (kJ/mol)
1: C1-C2-N3-C4 87°; C2-N3-C5-O6 -3°; N3-C5-C7-C8 -102°; C5-C7-C8-C9 -62° | 0.00
2: C1-C2-N3-C4 80°; C2-N3-C5-O6 -6°; N3-C5-C7-C8 -180°; C5-C7-C8-C9 -62° | 0.34
3: C1-C2-N3-C4 -77°; C2-N3-C5-O6 -170°; N3-C5-C7-C8 -179°; C5-C7-C8-C9 61° | 0.77
4: C1-C2-N3-C4 -81°; C2-N3-C5-O6 -169°; N3-C5-C7-C8 100°; C5-C7-C8-C9 179° | 1.20
5: C1-C2-N3-C4 -87°; C2-N3-C5-O6 -3°; N3-C5-C7-C8 109°; C5-C7-C8-C9 -174° | 1.38

### C#CCC(=N)N

1: C2-C3-C4-N5 -143°; C3-C4-N6-H11 -171° | 0.00
2: C2-C3-C4-N5 -143°; C3-C4-N6-H11 -168° | 2.38
3: C2-C3-C4-N5 -72°; C3-C4-N6-H11 171° | 11.30

### CC(=O)[C@H](O)CC(=O)CC(F)(F)F

1: C1-C2-C4-O5 -42°; C2-C4-O5-H18 -75°; C2-C4-C6-C7 58°; C4-C6-C7-O8 37°; C6-C7-C9-C10 -63°; hydrogen bond O5-H···O8 2.02 Å | 0.00
2: C1-C2-C4-O5 176°; C2-C4-O5-H18 8°; C2-C4-C6-C7 62°; C4-C6-C7-O8 -77°; C6-C7-C9-C10 78°; hydrogen bond O5-H···O3 1.96 Å | 0.08
3: C1-C2-C4-O5 176°; C2-C4-O5-H18 8°; C2-C4-C6-C7 62°; C4-C6-C7-O8 -78°; C6-C7-C9-C10 -177°; hydrogen bond O5-H···O3 1.96 Å | 1.74
4: C1-C2-C4-O5 -40°; C2-C4-O5-H18 -74°; C2-C4-C6-C7 58°; C4-C6-C7-O8 36°; C6-C7-C9-C10 -173°; hydrogen bond O5-H···O8 2.03 Å | 2.21
5: C1-C2-C4-O5 -179°; C2-C4-O5-H18 -1°; C2-C4-C6-C7 168°; C4-C6-C7-O8 -135°; C6-C7-C9-C10 67°; hydrogen bond O5-H···O3 1.98 Å | 3.83

### O=C(O)c1ccc(Cl)nc1

1: O1-C2-O3-H11 0°; O1-C2-C4-C5 0° | 0.00
2: O1-C2-O3-H11 0°; O1-C2-C4-C5 -180° | 1.25
3: O1-C2-O3-H11 173°; O1-C2-C4-C5 -16° | 27.37
4: O1-C2-O3-H11 172°; O1-C2-C4-C5 158° | 31.00

### CC(C)(C)CC#CC1CCC1

1: C1-C2-C5-C6 61° | 0.00
2: C1-C2-C5-C6 -60° | 0.34
3: C1-C2-C5-C6 -60° | 4.18

### Cl[C@H]1CCCN1

1: differs in other angles | 0.00
2: differs in other angles | 13.50